Computed conformers (gas phase, atoms numbered as in the SMILES, hydrogens last, machine-learned potential, ±0.4 kJ/mol)

**CC(C)C[C@@H](c1nnns1)N1COC[C@H]1C(C)(C)C**

conformer	shape	relative energy (kJ/mol)
1	C1-C2-C4-C5 170°; C2-C4-C5-C6 173°; C4-C5-C6-N7 -148°; C4-C5-N11-C12 -73°; C14-C15-C16-C17 -176°	0.00
2	C1-C2-C4-C5 60°; C2-C4-C5-C6 61°; C4-C5-C6-N7 -142°; C4-C5-N11-C12 -74°; C14-C15-C16-C17 -58°	0.83
3	C1-C2-C4-C5 59°; C2-C4-C5-C6 57°; C4-C5-C6-N7 -99°; C4-C5-N11-C12 176°; C14-C15-C16-C17 64°	5.35
4	C1-C2-C4-C5 60°; C2-C4-C5-C6 60°; C4-C5-C6-N7 37°; C4-C5-N11-C12 64°; C14-C15-C16-C17 -178°	6.40
5	C1-C2-C4-C5 -61°; C2-C4-C5-C6 84°; C4-C5-C6-N7 34°; C4-C5-N11-C12 69°; C14-C15-C16-C17 -177°	11.32

**CS[C@@H]1CC[C@H](Oc2ccccc2)C1=O**

conformer	shape	relative energy (kJ/mol)
1	C1-S2-C3-C4 178°; C5-C6-O7-C8 148°; C6-O7-C8-C9 -157°	0.00
2	C1-S2-C3-C4 72°; C5-C6-O7-C8 169°; C6-O7-C8-C9 10°	1.73
3	C1-S2-C3-C4 177°; C5-C6-O7-C8 80°; C6-O7-C8-C9 178°	1.80
4	C1-S2-C3-C4 -177°; C5-C6-O7-C8 178°; C6-O7-C8-C9 -179°	2.39